A distorted molecule: computed positions (Å), relaxed positions (Å), forces (eV/Å, ±0.009) and work on the way back, half of force times distance (eV); atoms in the order of the SMILES, hydrogens last

C1=CC[C@@H](c2ccncc2)CC1

atom  x (Å)   y (Å)   z (Å)   x0 (Å)  y0 (Å)  z0 (Å)  Fx (eV/Å)  Fy (eV/Å)  Fz (eV/Å)  work (eV)
C1    2.357   0.124   2.047   2.357   0.124   2.047   3.434      4.898      -1.500     0.000
C2    1.440   -0.715  2.001   1.462   -0.860  2.160   -1.532     -8.626     6.920      1.159
C3    0.298   -1.030  1.227   0.298   -1.030  1.227   -1.525     0.845      -2.217     0.000
C4    0.461   -0.193  -0.045  0.461   -0.193  -0.045  -0.674     0.043      -0.702     0.000
C5    -0.795  -0.205  -0.872  -0.795  -0.205  -0.872  0.030      0.066      -0.125     0.000
C6    -0.841  -0.827  -2.116  -0.841  -0.827  -2.116  -0.002     -0.003     0.003      0.000
C7    -2.024  -0.821  -2.845  -2.024  -0.821  -2.845  -0.016     -0.003     0.020      0.000
N8    -3.153  -0.246  -2.425  -3.153  -0.246  -2.425  0.011      -0.002     -0.003     0.000
C9    -3.106  0.349   -1.230  -3.106  0.349   -1.230  0.002      -0.006     -0.007     0.000
C10   -1.973  0.397   -0.430  -1.973  0.397   -0.430  0.001      -0.021     -0.002     0.000
C11   0.904   1.223   0.329   0.904   1.223   0.329   0.021      -0.029     0.057      0.000
C12   2.274   1.192   0.995   2.274   1.192   0.995   0.591      0.728      -0.144     0.000
H13   3.186   0.167   2.742   3.186   0.167   2.742   -0.251     -0.288     0.048      0.000
H14   1.570   -1.585  2.958   1.570   -1.585  2.958   -0.421     2.223      -2.497     0.000
H15   0.185   -2.084  0.962   0.185   -2.084  0.962   0.295      0.029      0.202      0.000
H16   -0.629  -0.748  1.736   -0.629  -0.748  1.736   0.066      0.016      0.068      0.000
H17   1.258   -0.645  -0.643  1.258   -0.645  -0.643  -0.003     -0.012     0.025      0.000
H18   0.038   -1.315  -2.517  0.038   -1.315  -2.517  -0.002     0.010      -0.006     0.000
H19   -2.068  -1.302  -3.813  -2.068  -1.302  -3.813  -0.002     -0.007     -0.017     0.000
H20   -4.026  0.812   -0.896  -4.026  0.812   -0.896  -0.007     0.009      0.004      0.000
H21   -2.018  0.900   0.527   -2.018  0.900   0.527   -0.002     0.011      0.010      0.000
H22   0.921   1.859   -0.556  0.921   1.859   -0.556  0.000      -0.011     -0.010     0.000
H23   0.175   1.651   1.021   0.175   1.651   1.021   -0.005     0.008      0.003      0.000
H24   2.494   2.162   1.444   2.494   2.162   1.444   -0.021     0.078      -0.077     0.000
H25   3.051   1.025   0.243   3.051   1.025   0.243   0.013      0.047      -0.051     0.000

Sum of the work: 1.159 eV. Energy above the relaxed shape: 1.289 eV